# Electron affinities of radicals, calculated (isolated molecules, 298.15 K, ±0.5 kcal/mol)

radical	anion	electron affinity (kcal/mol)
[C]#CCC=CC(=O)COC(F)(F)F	[C-]#CCC=CC(=O)COC(F)(F)F	79.2
C#CCC=CC(=O)[CH]OC(F)(F)F	C#CCC=CC(=O)[CH-]OC(F)(F)F	56.1
[C]#CCC=CC(=O)CP(C)C	[C-]#CCC=CC(=O)CP(C)C	77.4
C#CCC=CC(=O)[CH]P(C)C	C#CCC=CC(=O)[CH-]P(C)C	51.4
[C]#CCCC(=O)C=C	[C-]#CCCC(=O)C=C	72.4
C#CC[CH]C(=O)C=C	C#CC[CH-]C(=O)C=C	50.2
C=C(C)C=CC(=O)[CH]c1ccc(C#N)cc1	C=C(C)C=CC(=O)[CH-]c1ccc(C#N)cc1	66.6
C=C(C)[CH]C(=O)C=CC(F)(F)F	C=C(C)[CH-]C(=O)C=CC(F)(F)F	56.7
C=C(C)[CH]C(=O)C=Cc1ccncc1	C=C(C)[CH-]C(=O)C=Cc1ccncc1	54.0